Deprotonation enthalpies (computed, isolated molecules, 298.15 K, machine-learned potential, ±2 kJ/mol):

CC(=O)NCNS(=O)(=O)c1cccc(Br)c1

ion formed	atom	deprotonation enthalpy (kJ/mol)
CC(=O)NC[N-]S(=O)(=O)c1cccc(Br)c1	N	1407.3
CC(=O)[N-]CNS(=O)(=O)c1cccc(Br)c1	N	1423.0
[CH2-]C(=O)NCNS(=O)(=O)c1cccc(Br)c1	C	1519.1

CC(=O)NC1CCCCC1[N+](=O)[O-]

ion formed	atom	deprotonation enthalpy (kJ/mol)
CC(=O)NC1CCCC[C-]1[N+](=O)[O-]	C	1446.4
CC(=O)[N-]C1CCCCC1[N+](=O)[O-]	N	1463.2
[CH2-]C(=O)NC1CCCCC1[N+](=O)[O-]	C	1546.3

NN1CCCCC1=O

ion formed	atom	deprotonation enthalpy (kJ/mol)
NN1CCC[CH-]C1=O	C	1562.0
[NH-]N1CCCCC1=O	N	1578.9

SC1NC1(S)Br

ion formed	atom	deprotonation enthalpy (kJ/mol)
[S-]C1(Br)NC1S	S	1355.4
[S-]C1NC1(S)Br	S	1363.9

C=Cc1cccc(NCC(C)(C)C)c1

ion formed	atom	deprotonation enthalpy (kJ/mol)
C=Cc1cccc([N-]CC(C)(C)C)c1	N	1498.0